Effects of one substituent, computed (isolated molecules, 298.15 K, from a machine-learned potential, ±0.6 kcal/mol)

Bond dissociation enthalpy:

substituent,molecule,product,bond dissociation enthalpy (kcal/mol)
dimethylamino,CSc1ccc2cccc(N(C)C)c2c1,CSc1ccc2c[c]cc(N(C)C)c2c1 + [H],112.4
amino,CSc1ccc2cccc(N)c2c1,CSc1ccc2c[c]cc(N)c2c1 + [H],112.6
hydroxymethyl,CSc1ccc2cccc(CO)c2c1,CSc1ccc2c[c]cc(CO)c2c1 + [H],113.0
mercapto,CSc1ccc2cccc(S)c2c1,CSc1ccc2c[c]cc(S)c2c1 + [H],113.1
acetoxy,CSc1ccc2cccc(OC(C)=O)c2c1,CSc1ccc2c[c]cc(OC(C)=O)c2c1 + [H],113.3
acetyl,CSc1ccc2cccc(C(C)=O)c2c1,CSc1ccc2c[c]cc(C(C)=O)c2c1 + [H],113.3
cyano,CSc1ccc2cccc(C#N)c2c1,CSc1ccc2c[c]cc(C#N)c2c1 + [H],113.7
nitro,CSc1ccc2cccc([N+](=O)[O-])c2c1,CSc1ccc2c[c]cc([N+](=O)[O-])c2c1 + [H],113.9

Deprotonation enthalpy:

substituent,molecule,product,deprotonation enthalpy (kcal/mol)
carboxy,CC(=O)Nc1ccc2nc(C(=O)O)[nH]c2c1,CC(=O)Nc1ccc2nc(C(=O)O)[n-]c2c1,328.9
hydroxymethyl,CC(=O)Nc1ccc2nc(CO)[nH]c2c1,CC(=O)Nc1ccc2nc(CO)[n-]c2c1,329.2
hydroxy,CC(=O)Nc1ccc2nc(O)[nH]c2c1,CC(=O)Nc1ccc2nc(O)[n-]c2c1,332.8
methoxycarbonyl,COC(=O)c1nc2ccc(NC(C)=O)cc2[nH]1,COC(=O)c1nc2ccc(NC(C)=O)cc2[n-]1,332.8
vinyl,C=Cc1nc2ccc(NC(C)=O)cc2[nH]1,C=Cc1nc2ccc(NC(C)=O)cc2[n-]1,333.4
dimethylamino,CC(=O)Nc1ccc2nc(N(C)C)[nH]c2c1,CC(=O)Nc1ccc2nc(N(C)C)[n-]c2c1,333.7
isopropyl,CC(=O)Nc1ccc2nc(C(C)C)[nH]c2c1,CC(=O)Nc1ccc2nc(C(C)C)[n-]c2c1,335.2
methyl,CC(=O)Nc1ccc2nc(C)[nH]c2c1,CC(=O)Nc1ccc2nc(C)[n-]c2c1,336.3